Bond strengths (calculated, isolated molecules, 298.15 K, ±0.5 kcal/mol)

**COCCCCCC(C)=O**

| bond | radicals formed | bond dissociation enthalpy (kcal/mol) |
| --- | --- | --- |
| C-O | methyl radical ([CH3]) + CC(=O)CCCCC[O] | 83.0 |
| C-O | methoxy radical (C[O]) + [CH2]CCCCC(C)=O | 85.6 |
| C-C | [CH2]OC + [CH2]CCCC(C)=O | 86.1 |
| C-C | [CH2]COC + [CH2]CCC(C)=O | 89.6 |
| C-C | [CH2]CCOC + [CH2]CC(C)=O | 88.9 |
| C-C | [CH2]CCCOC + [CH2]C(C)=O | 83.6 |
| C-C | [CH2]CCCCOC + acetyl radical (C[C]=O) | 83.5 |
| C-C | COCCCCC[C]=O + methyl radical ([CH3]) | 84.3 |
| C-H | [CH2]OCCCCCC(C)=O + hydrogen atom ([H]) | 95.8 |
| C-H | CO[CH]CCCCC(C)=O + hydrogen atom ([H]) | 94.8 |
| C-H | COC[CH]CCCC(C)=O + hydrogen atom ([H]) | 99.7 |
| C-H | COCC[CH]CCC(C)=O + hydrogen atom ([H]) | 97.4 |
| C-H | COCCC[CH]CC(C)=O + hydrogen atom ([H]) | 98.1 |
| C-H | COCCCC[CH]C(C)=O + hydrogen atom ([H]) | 90.9 |
| C-H | [CH2]C(=O)CCCCCOC + hydrogen atom ([H]) | 96.7 |

**Oc1cnc(O)nc1**

| bond | radicals formed | bond dissociation enthalpy (kcal/mol) |
| --- | --- | --- |
| C-O | hydroxyl radical ([OH]) + Oc1nc[c]cn1 | 110.9 |
| C-O | Oc1cn[c]nc1 + hydroxyl radical ([OH]) | 117.2 |
| O-H | [O]c1cnc(O)nc1 + hydrogen atom ([H]) | 85.8 |
| C-H | Oc1[c]nc(O)nc1 + hydrogen atom ([H]) | 106.0 |
| O-H | [O]c1ncc(O)cn1 + hydrogen atom ([H]) | 97.0 |

**CC(=N)OC[Si](C)(C)C**

| bond | radicals formed | bond dissociation enthalpy (kcal/mol) |
| --- | --- | --- |
| C-C | methyl radical ([CH3]) + C[Si](C)(C)CO[C]=N | 94.7 |
| C-O | C[C]=N + C[Si](C)(C)C[O] | 88.5 |
| C-O | CC(=N)[O] + [CH2][Si](C)(C)C | 74.0 |
| C-Si | [CH2]OC(C)=N + C[Si](C)C | 86.5 |
| C-Si | CC(=N)OC[Si](C)C + methyl radical ([CH3]) | 93.2 |
| C-H | [CH2]C(=N)OC[Si](C)(C)C + hydrogen atom ([H]) | 96.2 |
| N-H | CC(=[N])OC[Si](C)(C)C + hydrogen atom ([H]) | 97.9 |
| C-H | CC(=N)O[CH][Si](C)(C)C + hydrogen atom ([H]) | 93.2 |
| C-H | [CH2][Si](C)(C)COC(C)=N + hydrogen atom ([H]) | 101.2 |